**Tautomeric equilibria, computed (isolated molecules, 298.15 K, ±1.7 kJ/mol)**

tautomer A: tautomer B; ΔH (A to B) (kJ/mol); ΔG (A to B) (kJ/mol)
NCC1=NN=C(N)C1: NCc1cc(N)n[nH]1; -59; -58
N=C1CC(CN)=NN1: NCc1cc(N)n[nH]1; -60; -59
N=c1cc(CN)[nH][nH]1: NCc1cc(N)n[nH]1; -86; -87
NCc1cc(N)[nH]n1: NCc1cc(N)n[nH]1; -14; -11
C=C1NC(C2CC2)=CO1: Cc1nc(C2CC2)co1; -101; -103
OC=CCCCCF: O=CCCCCCF; -37; -40
C#CCOC(O)=C(O)F: C#CCOC(=O)C(O)F; -134; -132
C#CCOC(O)C(=O)F: C#CCOC(=O)C(O)F; -24; -23
C=C(O)CC(O)=CCC: CCCC(=O)CC(C)=O; -91; -93
CCC=C(O)C=C(C)O: CCCC(=O)CC(C)=O; -62; -64
CCCC(O)=CC(C)=O: CCCC(=O)CC(C)=O; 13; 11
CCCC(=O)C=C(C)O: CCCC(=O)CC(C)=O; 14; 9
N=C(O)C=CC(=O)O: NC(=O)C=CC(=O)O; -45; -48
c1nc(C2CC2)c[nH]1: c1ncc(C2CC2)[nH]1; -2; -2
C=CC(C)(C)C=[N+]([O-])O: C=CC(C)(C)C[N+](=O)[O-]; -53; -52